**Computed electron affinities of radicals (isolated molecules, 298.15 K, machine-learned potential, ±0.6 kcal/mol)**

radical,anion,electron affinity (kcal/mol)
[C]#Cc1nncnc1C(C)Cc1ccccc1,[C-]#Cc1nncnc1C(C)Cc1ccccc1,93.8